Reaction enthalpies from bond strengths, calculated (isolated molecules, 298.15 K, bond dissociation enthalpies in kcal/mol, machine-learned potential, ±0.5 kcal/mol)

Fc1ccc(N2C=CCC2)cc1 + [H][H] -> C1=CNCC1 + Fc1ccccc1; broken N-C in Fc1ccc(N2C=CCC2)cc1 82.0, H-H in [H][H] 104.1; formed N-H in C1=CNCC1 80.0, C-H in Fc1ccccc1 113.7; ΔH 186.1 - 193.7 = -7.6 kcal/mol

CCc1ccc(C(C)(C)C)o1 + CCl -> CC(C)(C)C + CCc1ccc(Cl)o1; broken C-C in CCc1ccc(C(C)(C)C)o1 109.3, C-Cl in CCl 83.6; formed C-C in CC(C)(C)C 87.6, C-Cl in CCc1ccc(Cl)o1 101.2; ΔH 192.9 - 188.8 = 4.1 kcal/mol

SCc1ccco1 + BrBr -> SCBr + Brc1ccco1; broken C-C in SCc1ccco1 105.1, Br-Br in BrBr 46.0; formed C-Br in SCBr 62.3, C-Br in Brc1ccco1 85.9; ΔH 151.1 - 148.2 = 2.9 kcal/mol